## Bond dissociation enthalpies, computed (isolated molecules, 298.15 K, from a machine-learned potential, ±0.02 eV)

### CP(C)COC(=S)Cc1ccco1

| bond | radicals formed | bond dissociation enthalpy (eV) |
| --- | --- | --- |
| C-O | [CH2]P(C)C + [O]C(=S)Cc1ccco1 | 2.475 |
| C-P | C[P]C + [CH2]OC(=S)Cc1ccco1 | 3.162 |
| C-C | CP(C)CO[C]=S + [CH2]c1ccco1 | 3.193 |
| C-P | methyl radical ([CH3]) + C[P]COC(=S)Cc1ccco1 | 3.308 |
| C-H | CP(C)COC(=S)[CH]c1ccco1 + hydrogen atom ([H]) | 3.364 |
| C-O | CP(C)C[O] + S=[C]Cc1ccco1 | 3.899 |
| C-H | CP(C)[CH]OC(=S)Cc1ccco1 + hydrogen atom ([H]) | 4.164 |
| C-H | [CH2]P(C)COC(=S)Cc1ccco1 + hydrogen atom ([H]) | 4.262 |
| C-C | [CH2]C(=S)OCP(C)C + [c]1ccco1 | 4.409 |
| C-H | CP(C)COC(=S)Cc1c[c]co1 + hydrogen atom ([H]) | 5.203 |
| C-H | CP(C)COC(=S)Cc1cc[c]o1 + hydrogen atom ([H]) | 5.204 |
| C-H | CP(C)COC(=S)Cc1[c]cco1 + hydrogen atom ([H]) | 5.223 |

### CS(=O)(=O)CC(=S)OCC1CC1

| bond | radicals formed | bond dissociation enthalpy (eV) |
| --- | --- | --- |
| C-S | C[S](=O)=O + [CH2]C(=S)OCC1CC1 | 2.604 |
| C-O | CS(=O)(=O)CC([O])=S + [CH2]C1CC1 | 2.805 |
| C-S | methyl radical ([CH3]) + O=[S](=O)CC(=S)OCC1CC1 | 3.168 |
| C-C | [CH2]S(C)(=O)=O + S=[C]OCC1CC1 | 3.930 |
| C-H | CS(=O)(=O)[CH]C(=S)OCC1CC1 + hydrogen atom ([H]) | 4.084 |
| C-H | CS(=O)(=O)CC(=S)O[CH]C1CC1 + hydrogen atom ([H]) | 4.117 |
| C-O | CS(=O)(=O)C[C]=S + [O]CC1CC1 | 4.171 |
| C-C | [CH2]OC(=S)CS(C)(=O)=O + [CH]1CC1 | 4.328 |
| C-H | [CH2]S(=O)(=O)CC(=S)OCC1CC1 + hydrogen atom ([H]) | 4.531 |
| C-H | CS(=O)(=O)CC(=S)OC[C]1CC1 + hydrogen atom ([H]) | 4.678 |
| C-H | CS(=O)(=O)CC(=S)OCC1[CH]C1 + hydrogen atom ([H]) | 4.742 |

### CS(=O)(=O)CC(=S)OCOC(F)(F)F

| bond | radicals formed | bond dissociation enthalpy (eV) |
| --- | --- | --- |
| C-S | C[S](=O)=O + [CH2]C(=S)OCOC(F)(F)F | 2.486 |
| C-O | CS(=O)(=O)CC([O])=S + [CH2]OC(F)(F)F | 2.846 |
| C-S | methyl radical ([CH3]) + O=[S](=O)CC(=S)OCOC(F)(F)F | 3.174 |
| C-O | CS(=O)(=O)C[C]=S + [O]COC(F)(F)F | 3.926 |
| C-C | [CH2]S(C)(=O)=O + FC(F)(F)OCO[C]=S | 3.946 |
| C-H | CS(=O)(=O)[CH]C(=S)OCOC(F)(F)F + hydrogen atom ([H]) | 4.088 |
| C-O | [CH2]OC(=S)CS(C)(=O)=O + [O]C(F)(F)F | 4.214 |
| C-O | CS(=O)(=O)CC(=S)OC[O] + F[C](F)F | 4.233 |
| C-H | CS(=O)(=O)CC(=S)O[CH]OC(F)(F)F + hydrogen atom ([H]) | 4.379 |
| C-H | [CH2]S(=O)(=O)CC(=S)OCOC(F)(F)F + hydrogen atom ([H]) | 4.534 |
| C-F | CS(=O)(=O)CC(=S)OCO[C](F)F + fluorine atom ([F]) | 5.541 |

### CS(=O)(=O)COC(=S)CC=O

| bond | radicals formed | bond dissociation enthalpy (eV) |
| --- | --- | --- |
| C-O | [CH2]S(C)(=O)=O + [O]C(=S)CC=O | 2.745 |
| C-S | C[S](=O)=O + [CH2]OC(=S)CC=O | 2.894 |
| C-C | [CH2]C(=S)OCS(C)(=O)=O + formyl radical ([CH]=O) | 3.104 |
| C-S | methyl radical ([CH3]) + O=CCC(=S)OC[S](=O)=O | 3.109 |
| C-C | CS(=O)(=O)CO[C]=S + [CH2]C=O | 3.619 |
| C-H | CS(=O)(=O)COC(=S)[CH]C=O + hydrogen atom ([H]) | 3.845 |
| C-H | CS(=O)(=O)COC(=S)C[C]=O + hydrogen atom ([H]) | 3.886 |
| C-O | CS(=O)(=O)C[O] + O=CC[C]=S | 4.088 |
| C-H | CS(=O)(=O)[CH]OC(=S)CC=O + hydrogen atom ([H]) | 4.291 |
| C-H | [CH2]S(=O)(=O)COC(=S)CC=O + hydrogen atom ([H]) | 4.533 |

### CS(=O)(=O)COC(=S)CF

| bond | radicals formed | bond dissociation enthalpy (eV) |
| --- | --- | --- |
| C-O | [CH2]S(C)(=O)=O + [O]C(=S)CF | 2.629 |
| C-S | C[S](=O)=O + [CH2]OC(=S)CF | 2.843 |
| C-S | methyl radical ([CH3]) + O=[S](=O)COC(=S)CF | 3.086 |
| C-H | CS(=O)(=O)COC(=S)[CH]F + hydrogen atom ([H]) | 3.682 |
| C-C | CS(=O)(=O)CO[C]=S + [CH2]F | 3.847 |
| C-O | CS(=O)(=O)C[O] + FC[C]=S | 3.945 |
| C-F | [CH2]C(=S)OCS(C)(=O)=O + fluorine atom ([F]) | 4.207 |
| C-H | CS(=O)(=O)[CH]OC(=S)CF + hydrogen atom ([H]) | 4.291 |
| C-H | [CH2]S(=O)(=O)COC(=S)CF + hydrogen atom ([H]) | 4.550 |

### CS(=O)(=O)COC(=S)Cc1cccs1

| bond | radicals formed | bond dissociation enthalpy (eV) |
| --- | --- | --- |
| C-O | [CH2]S(C)(=O)=O + [O]C(=S)Cc1cccs1 | 2.688 |
| C-S | C[S](=O)=O + [CH2]OC(=S)Cc1cccs1 | 2.957 |
| C-S | methyl radical ([CH3]) + O=[S](=O)COC(=S)Cc1cccs1 | 3.159 |
| C-H | CS(=O)(=O)COC(=S)[CH]c1cccs1 + hydrogen atom ([H]) | 3.369 |
| C-C | CS(=O)(=O)CO[C]=S + [CH2]c1cccs1 | 3.384 |
| C-O | CS(=O)(=O)C[O] + S=[C]Cc1cccs1 | 4.219 |
| C-C | [CH2]C(=S)OCS(C)(=O)=O + [c]1cccs1 | 4.263 |
| C-H | CS(=O)(=O)[CH]OC(=S)Cc1cccs1 + hydrogen atom ([H]) | 4.333 |
| C-H | [CH2]S(=O)(=O)COC(=S)Cc1cccs1 + hydrogen atom ([H]) | 4.532 |
| C-H | CS(=O)(=O)COC(=S)Cc1c[c]cs1 + hydrogen atom ([H]) | 5.025 |
| C-H | CS(=O)(=O)COC(=S)Cc1[c]ccs1 + hydrogen atom ([H]) | 5.054 |
| C-H | CS(=O)(=O)COC(=S)Cc1cc[c]s1 + hydrogen atom ([H]) | 5.109 |